Vibrations (computed, isolated molecules, harmonic):

CC(=O)[C@@H](N)C(=O)OC[N+](=O)[O-], C5H8N2O5

Vibrational wavenumbers, cm⁻¹: 32, 44, 62, 97, 104, 147, 168, 179, 247, 303, 323, 347, 371, 429, 505, 555, 571, 633, 654, 720, 758, 826, 902, 922, 951, 982, 1054, 1108, 1120, 1171, 1192, 1208, 1266, 1306, 1312, 1383, 1403, 1407, 1420, 1474, 1476, 1485, 1643, 1674, 1782, 1831, 3021, 3055, 3126, 3131, 3168, 3207, 3496, 3574
Zero-point energy: 4.049 eV
Entropy at 298.15 K (vibrations below 60 cm^-1 counted as 60): 467.2 J/(mol K)
Rotational constants (GHz): 1.750, 0.592, 0.509

C=CCC(=O)c1cccc(C)c1, C11H12O

Vibrational wavenumbers, cm⁻¹: 29, 30, 64, 86, 138, 150, 214, 244, 288, 372, 409, 419, 475, 483, 538, 568, 610, 679, 704, 785, 792, 872, 918, 923, 938, 952, 968, 998, 1006, 1017, 1017, 1061, 1068, 1121, 1135, 1185, 1191, 1245, 1271, 1316, 1324, 1344, 1359, 1419, 1446, 1462, 1473, 1498, 1504, 1525, 1634, 1653, 1698, 1744, 3020, 3041, 3076, 3109, 3132, 3144, 3175, 3182, 3191, 3194, 3210, 3239
Zero-point energy: 5.398 eV
Entropy at 298.15 K (vibrations below 60 cm^-1 counted as 60): 454.1 J/(mol K)
Rotational constants (GHz): 2.403, 0.461, 0.396

COc1cc(SC)ccc1OC[C@@H]1CCCC[C@@H]1F, C15H21FO2S

Vibrational wavenumbers, cm⁻¹: 15, 23, 38, 44, 78, 94, 107, 140, 154, 169, 194, 199, 228, 244, 250, 282, 303, 306, 311, 366, 384, 412, 414, 463, 477, 506, 552, 568, 585, 614, 656, 674, 742, 750, 786, 807, 820, 833, 850, 868, 901, 903, 922, 947, 965, 976, 991, 999, 1006, 1048, 1058, 1078, 1099, 1100, 1116, 1132, 1151, 1165, 1183, 1186, 1215, 1228, 1252, 1255, 1274, 1291, 1296, 1300, 1317, 1328, 1349, 1358, 1372, 1377, 1391, 1393, 1409, 1416, 1428, 1436, 1476, 1480, 1483, 1492, 1496, 1496, 1507, 1507, 1518, 1520, 1545, 1618, 1647, 3017, 3022, 3023, 3026, 3032, 3035, 3042, 3045, 3073, 3078, 3082, 3086, 3092, 3094, 3096, 3136, 3148, 3158, 3194, 3204, 3222
Zero-point energy: 9.212 eV
Entropy at 298.15 K (vibrations below 60 cm^-1 counted as 60): 593.8 J/(mol K)
Rotational constants (GHz): 0.781, 0.136, 0.121

CN1CCc2ncccc2C1, C9H12N2

Vibrational wavenumbers, cm⁻¹: 88, 129, 221, 256, 276, 298, 368, 394, 427, 440, 498, 525, 595, 651, 741, 751, 800, 826, 875, 953, 963, 990, 1013, 1020, 1068, 1078, 1095, 1126, 1156, 1166, 1210, 1216, 1229, 1260, 1268, 1288, 1305, 1332, 1378, 1385, 1418, 1459, 1471, 1486, 1493, 1496, 1498, 1511, 1514, 1625, 1641, 2889, 2914, 2941, 3049, 3061, 3076, 3085, 3103, 3124, 3170, 3174, 3208
Zero-point energy: 5.397 eV
Entropy at 298.15 K (vibrations below 60 cm^-1 counted as 60): 385.8 J/(mol K)
Rotational constants (GHz): 2.652, 0.823, 0.645

COc1ccc(C[C@@H](C)CN)cc1, C11H17NO

Vibrational wavenumbers, cm⁻¹: 34, 50, 61, 100, 129, 189, 218, 228, 258, 266, 269, 300, 350, 359, 410, 425, 469, 529, 567, 574, 647, 724, 768, 799, 826, 844, 844, 857, 889, 944, 955, 970, 983, 1028, 1032, 1071, 1084, 1091, 1129, 1170, 1183, 1195, 1210, 1216, 1228, 1239, 1285, 1316, 1325, 1334, 1354, 1383, 1391, 1407, 1430, 1453, 1479, 1488, 1501, 1506, 1511, 1518, 1519, 1554, 1629, 1661, 1664, 2982, 3019, 3019, 3027, 3036, 3082, 3085, 3093, 3100, 3107, 3155, 3164, 3177, 3202, 3217, 3510, 3593
Zero-point energy: 7.190 eV
Entropy at 298.15 K (vibrations below 60 cm^-1 counted as 60): 481.4 J/(mol K)
Rotational constants (GHz): 1.982, 0.361, 0.333

CC(C)c1cc(C(C)(C)C)ccn1, C12H19N

Vibrational wavenumbers, cm⁻¹: 32, 40, 112, 139, 144, 228, 231, 235, 265, 272, 290, 301, 321, 322, 335, 356, 386, 436, 495, 499, 533, 611, 676, 721, 778, 806, 857, 874, 906, 934, 941, 948, 957, 963, 977, 989, 1010, 1049, 1054, 1082, 1138, 1139, 1155, 1188, 1231, 1247, 1247, 1276, 1319, 1327, 1348, 1366, 1396, 1400, 1402, 1414, 1430, 1449, 1487, 1491, 1491, 1495, 1499, 1507, 1508, 1513, 1515, 1524, 1528, 1602, 1648, 3030, 3030, 3034, 3035, 3035, 3038, 3106, 3107, 3109, 3111, 3112, 3113, 3116, 3118, 3122, 3126, 3164, 3179, 3217
Zero-point energy: 7.767 eV
Entropy at 298.15 K (vibrations below 60 cm^-1 counted as 60): 479.9 J/(mol K)
Rotational constants (GHz): 1.532, 0.453, 0.411